Reaction enthalpies from bond strengths (calculated, gas phase, 298.15 K, bond dissociation enthalpies in kJ/mol, machine-learned potential, ±2 kJ/mol)

NC=CC=CF + hydrogen bromide, Br → FC=CBr + C=CN: ΔH 62 kJ/mol
  broken: C-C in NC=CC=CF 509, Br-H in hydrogen bromide, Br 365
  formed: C-Br in FC=CBr 340, C-H in C=CN 472

O=CC=CC=CC1CO1 + ammonia, N → NC=CC=CC1CO1 + formaldehyde, C=O: ΔH 60 kJ/mol
  broken: C-C in O=CC=CC=CC1CO1 416, N-H in ammonia, N 449
  formed: C-N in NC=CC=CC1CO1 437, C-H in formaldehyde, C=O 368